Bond dissociation enthalpy by substituent, computed (isolated molecules, 298.15 K, ±3 kJ/mol)

{"substituent": "methyl", "molecule": "Cc1cccc(NC(=O)CCc2ccccc2)c1", "product": "Cc1c[c]cc(NC(=O)CCc2ccccc2)c1 + [H]", "bond_dissociation_enthalpy_kj_per_mol": 470.5}
{"substituent": "H", "molecule": "O=C(CCc1ccccc1)Nc1ccccc1", "product": "O=C(CCc1ccccc1)Nc1c[c]ccc1 + [H]", "bond_dissociation_enthalpy_kj_per_mol": 470.8}
{"substituent": "mercapto", "molecule": "O=C(CCc1ccccc1)Nc1cccc(S)c1", "product": "O=C(CCc1ccccc1)Nc1c[c]cc(S)c1 + [H]", "bond_dissociation_enthalpy_kj_per_mol": 471.0}
{"substituent": "amino", "molecule": "Nc1cccc(NC(=O)CCc2ccccc2)c1", "product": "Nc1c[c]cc(NC(=O)CCc2ccccc2)c1 + [H]", "bond_dissociation_enthalpy_kj_per_mol": 471.1}
{"substituent": "bromo", "molecule": "O=C(CCc1ccccc1)Nc1cccc(Br)c1", "product": "O=C(CCc1ccccc1)Nc1c[c]cc(Br)c1 + [H]", "bond_dissociation_enthalpy_kj_per_mol": 471.5}
{"substituent": "chloro", "molecule": "O=C(CCc1ccccc1)Nc1cccc(Cl)c1", "product": "O=C(CCc1ccccc1)Nc1c[c]cc(Cl)c1 + [H]", "bond_dissociation_enthalpy_kj_per_mol": 471.9}
{"substituent": "hydroxy", "molecule": "O=C(CCc1ccccc1)Nc1cccc(O)c1", "product": "O=C(CCc1ccccc1)Nc1c[c]cc(O)c1 + [H]", "bond_dissociation_enthalpy_kj_per_mol": 472.0}
{"substituent": "fluoro", "molecule": "O=C(CCc1ccccc1)Nc1cccc(F)c1", "product": "O=C(CCc1ccccc1)Nc1c[c]cc(F)c1 + [H]", "bond_dissociation_enthalpy_kj_per_mol": 473.0}